## Computed geometry (isolated molecules, Å, at the energy minimum)

### C=C[C@@H](C[C@@H](C=C)OC)S(C)(=O)=O, C9H16O3S

29
C=C[C@@H](C[C@@H](C=C)OC)S(C)(=O)=O
H 1.139 0.258 3.587
H -0.440 1.558 -4.550
C -0.629 1.611 -3.480
H 1.757 -0.636 -0.623
H 2.495 -1.651 1.629
H -0.471 -0.841 1.455
C -0.116 0.341 -1.031
O 0.968 0.629 1.548
C 0.633 0.926 2.887
H 0.378 -1.735 -0.688
H -1.691 1.532 -3.273
H -1.845 2.084 0.168
C 0.709 -0.753 -0.347
C 0.948 -2.692 2.600
O 1.620 0.413 -2.994
S 0.212 0.220 -2.791
H 0.950 1.948 3.074
H -0.207 2.523 -3.067
C 1.430 -1.723 1.825
C -1.582 0.214 -0.766
H -0.447 0.846 3.044
O -0.422 -0.972 -3.280
H -3.355 1.024 0.030
H 0.254 1.319 -0.722
C -2.300 1.158 -0.160
H -0.113 -2.767 2.803
H 1.593 -3.439 3.041
H -2.044 -0.713 -1.085
C 0.576 -0.682 1.166

Rotational constants (GHz): 1.140, 0.406, 0.365

### N=C(Cc1ccc(Cl)cc1)OC[C@H]1CO1, C11H12ClNO2

27
N=C(Cc1ccc(Cl)cc1)OC[C@H]1CO1
O -3.179 -2.139 2.180
Cl 5.272 2.791 -0.748
H -5.111 -1.356 1.772
H 1.337 0.897 -2.831
H 0.036 1.383 0.115
C 3.678 0.850 0.240
H 2.394 -0.683 0.999
H -4.364 -0.828 3.364
C 2.585 -0.006 0.177
C -2.966 -0.721 0.163
H 0.722 -1.835 -0.436
H 0.272 -1.166 -1.987
H 4.339 0.846 1.093
C 3.081 1.743 -1.926
C -4.213 -1.169 2.349
C 1.730 -0.003 -0.924
H -3.159 0.304 -0.148
H 3.283 2.425 -2.737
C 3.915 1.719 -0.817
C -2.976 -0.824 1.654
N -0.838 0.869 0.181
O -1.719 -1.160 -0.389
C 0.528 -0.898 -0.961
H -3.709 -1.396 -0.254
H -2.229 -0.242 2.176
C 1.992 0.880 -1.970
C -0.701 -0.281 -0.334

Rotational constants (GHz): 1.779, 0.173, 0.168

### C#Cc1cc(Br)ccc1OC(C)=O, C10H7BrO2

20
C#Cc1cc(Br)ccc1OC(C)=O
C 0.554 1.726 0.764
C 1.881 2.089 0.569
O -0.758 -1.370 1.615
C 2.147 0.256 -0.988
H 2.302 2.934 1.092
H -3.295 -1.831 1.680
O -1.310 0.334 0.240
H -3.635 -0.167 1.124
H -3.294 -1.429 -0.052
H 2.764 -0.313 -1.667
H -0.080 2.281 1.439
Br 4.464 1.834 -0.579
C -0.221 -2.164 -2.081
C 0.811 -0.110 -0.797
C 2.662 1.346 -0.306
H -0.627 -2.996 -2.600
C 0.031 0.640 0.086
C 0.253 -1.223 -1.493
C -3.056 -1.069 0.947
C -1.593 -0.766 1.007

Rotational constants (GHz): 1.531, 0.271, 0.243

### OCc1ccnnn1, C4H5N3O

13
OCc1ccnnn1
O -2.275 0.596 -1.199
H -1.543 0.924 -1.738
N 2.464 0.294 -0.287
C 1.934 -0.336 0.775
H -2.081 0.406 0.831
C -1.707 -0.043 -0.093
H 0.150 -1.005 1.784
C 0.579 -0.499 0.931
H 2.651 -0.704 1.494
H -1.993 -1.100 -0.079
N 1.672 0.777 -1.214
N 0.352 0.654 -1.121
C -0.204 0.035 -0.084

Rotational constants (GHz): 5.326, 1.618, 1.251

### COc1ccc(CSC(=O)CB(O)O)cc1, C10H13BO4S

29
COc1ccc(CSC(=O)CB(O)O)cc1
H 1.753 1.835 -1.815
C -0.362 3.388 0.344
C 0.458 3.209 -0.773
C -0.074 0.018 2.058
H 1.041 3.321 -3.388
C -1.543 -3.380 0.164
O 0.562 -2.291 0.482
H -1.160 2.508 2.116
H -1.356 -6.715 0.515
H -2.549 -3.295 0.572
H -0.307 0.402 3.050
B -0.939 -4.836 0.363
C 1.111 1.996 -0.963
C 1.391 4.127 -2.741
S -1.467 -1.073 1.634
H -0.856 4.339 0.478
C 0.938 0.968 -0.037
C -0.639 -2.302 0.687
H 0.801 -0.625 2.122
H 0.880 -4.228 0.380
O 0.395 -5.062 0.435
C -0.524 2.358 1.253
O -1.813 -5.875 0.426
H 2.423 3.933 -2.445
C 0.124 1.132 1.077
O 0.554 4.276 -1.610
H 1.338 5.069 -3.276
H 1.441 0.022 -0.191
H -1.621 -3.218 -0.916

Rotational constants (GHz): 1.128, 0.177, 0.164